Conformers, computed (isolated molecules, atoms numbered as in the SMILES, hydrogens last, machine-learned potential, ±0.4 kJ/mol)

**FC(F)CC[C@H](Cl)[C@@H]1CO1**

conformer	shape	ΔE (kJ/mol)
1	F1-C2-C4-C5 -58°; C2-C4-C5-C6 -172°; C4-C5-C6-Cl7 -61°; C5-C6-C8-C9 -91°	0.0
2	F1-C2-C4-C5 -180°; C2-C4-C5-C6 -176°; C4-C5-C6-Cl7 -69°; C5-C6-C8-C9 23°	0.8
3	F1-C2-C4-C5 -58°; C2-C4-C5-C6 -78°; C4-C5-C6-Cl7 -62°; C5-C6-C8-C9 -93°	1.7
4	F1-C2-C4-C5 62°; C2-C4-C5-C6 -178°; C4-C5-C6-Cl7 -62°; C5-C6-C8-C9 139°	2.5
5	F1-C2-C4-C5 -179°; C2-C4-C5-C6 -176°; C4-C5-C6-Cl7 65°; C5-C6-C8-C9 149°	3.4

19
FC(F)CC[C@H](Cl)[C@@H]1CO1 conformer 1, 0.0 kJ/mol
F 1.8736 1.2733 -2.4731
C 0.5171 1.2177 -2.5722
F 0.2166 0.0246 -3.1595
C -0.1140 1.3060 -1.2106
C 0.3678 0.2051 -0.2777
C -0.3931 0.1640 1.0342
Cl -0.1946 1.7097 1.9299
C 0.0757 -0.9555 1.9099
C -0.5642 -2.2673 1.8229
O -0.8264 -1.3866 2.9187
H 0.2016 2.0072 -3.2519
H -1.1957 1.2492 -1.3460
H 0.1128 2.2871 -0.7956
H 0.2348 -0.7660 -0.7592
H 1.4321 0.3272 -0.0751
H -1.4644 0.0599 0.8673
H 1.1118 -0.8956 2.2257
H -1.3952 -2.4059 1.1418
H 0.0037 -3.1540 2.0706

19
FC(F)CC[C@H](Cl)[C@@H]1CO1 conformer 2, 0.8 kJ/mol
F -1.4890 -1.4874 3.3568
C -1.0711 -0.5002 2.5223
F -0.0749 0.1692 3.1662
C -0.5567 -1.0909 1.2407
C -0.0762 -0.0128 0.2813
C 0.3566 -0.5800 -1.0548
Cl 1.8674 -1.5350 -0.8783
C 0.6048 0.4446 -2.1308
C 0.9320 1.8365 -1.8430
O -0.3888 1.4587 -2.2582
H -1.8991 0.1962 2.3877
H -1.3699 -1.6653 0.7940
H 0.2481 -1.7825 1.4888
H -0.8824 0.6974 0.0788
H 0.7502 0.5364 0.7308
H -0.3873 -1.2887 -1.4184
H 0.9395 0.0254 -3.0726
H 1.0059 2.1731 -0.8181
H 1.4908 2.4053 -2.5733

19
FC(F)CC[C@H](Cl)[C@@H]1CO1 conformer 3, 1.7 kJ/mol
F 2.9052 0.2936 -0.2109
C 2.3663 -0.8694 0.2517
F 1.8958 -0.6038 1.5034
C 1.2636 -1.3353 -0.6592
C 0.1369 -0.3242 -0.8439
C -0.8605 -0.2492 0.3021
Cl -1.7027 -1.8272 0.4890
C -1.8869 0.8107 0.0540
C -1.6735 2.1618 0.5724
O -2.6061 1.2700 1.1889
H 3.1755 -1.5907 0.3519
H 0.8747 -2.2769 -0.2723
H 1.7284 -1.5468 -1.6222
H 0.5589 0.6731 -0.9851
H -0.4115 -0.5720 -1.7534
H -0.3742 -0.0643 1.2550
H -2.4898 0.6783 -0.8385
H -0.7853 2.3670 1.1578
H -2.1148 3.0054 0.0591

19
FC(F)CC[C@H](Cl)[C@@H]1CO1 conformer 4, 2.5 kJ/mol
F -1.0251 1.6754 2.7893
C -1.1004 0.3148 2.7546
F -2.2018 -0.0362 3.4682
C -1.2310 -0.1640 1.3376
C -0.0245 0.2246 0.4986
C -0.1364 -0.2098 -0.9536
Cl -0.2255 -1.9938 -1.0566
C 1.0141 0.3407 -1.7547
C 1.7461 -0.3817 -2.7883
O 2.3051 -0.1840 -1.4813
H -0.2256 -0.0745 3.2751
H -2.1463 0.2667 0.9279
H -1.3495 -1.2463 1.3600
H 0.0896 1.3109 0.5078
H 0.8913 -0.2022 0.9116
H -1.0669 0.1551 -1.3889
H 0.9833 1.4256 -1.8190
H 1.4753 -1.4033 -3.0122
H 2.2282 0.1820 -3.5760

**OB(O)C1=C[C@H](c2ccco2)C1**

conformer	shape	ΔE (kJ/mol)
1	H13-O1-B2-O3 179°; O1-B2-O3-H14 0°; O1-B2-C4-C5 -1°; C5-C6-C7-C8 -9°	0.0
2	H13-O1-B2-O3 -1°; O1-B2-O3-H14 179°; O1-B2-C4-C5 -3°; C5-C6-C7-C8 135°	1.0
3	H13-O1-B2-O3 0°; O1-B2-O3-H14 -1°; O1-B2-C4-C5 179°; C5-C6-C7-C8 -6°	11.7
4	H13-O1-B2-O3 0°; O1-B2-O3-H14 0°; O1-B2-C4-C5 0°; C5-C6-C7-C8 133°	12.5